Calculated positions (Å), a molecule relaxed and distorted. Atoms in the order of the SMILES, hydrogens last

**C=CC[C@@](O)(C#N)c1ccc(C(F)(F)F)cc1**

Relaxed:
atom x y z
C1 -1.110 1.859 -3.822
C2 -1.396 0.746 -3.145
C3 -0.541 0.217 -2.037
C4 -1.180 0.485 -0.654
O5 -1.390 1.863 -0.468
C6 -2.479 -0.234 -0.591
N7 -3.487 -0.802 -0.594
C8 -0.258 -0.016 0.442
C9 -0.229 -1.366 0.777
C10 0.670 -1.833 1.726
C11 1.538 -0.943 2.346
C12 2.545 -1.441 3.340
F13 3.733 -1.671 2.762
F14 2.758 -0.555 4.319
F15 2.162 -2.586 3.912
C16 1.509 0.408 2.022
C17 0.612 0.873 1.070
H18 -1.762 2.228 -4.600
H19 -0.203 2.417 -3.625
H20 -2.308 0.203 -3.363
H21 0.431 0.711 -2.027
H22 -0.382 -0.857 -2.140
H23 -1.746 2.216 -1.293
H24 -0.920 -2.056 0.310
H25 0.687 -2.880 1.991
H26 2.177 1.097 2.518
H27 0.572 1.921 0.821

2023 meV higher:
atom x y z
C1 -1.083 1.962 -3.829
C2 -1.348 0.758 -3.139
C3 -0.583 0.238 -2.082
C4 -1.084 0.474 -0.627
O5 -1.312 2.005 -0.504
C6 -2.478 -0.216 -0.552
N7 -3.447 -0.745 -0.605
C8 -0.240 0.064 0.442
C9 -0.217 -1.354 0.719
C10 0.631 -1.848 1.750
C11 1.619 -0.979 2.364
C12 2.521 -1.456 3.336
F13 3.763 -1.752 2.787
F14 2.771 -0.555 4.312
F15 2.179 -2.577 3.886
C16 1.582 0.371 1.986
C17 0.650 0.868 1.095
H18 -1.814 2.247 -4.630
H19 -0.230 2.422 -3.631
H20 -2.281 0.295 -3.456
H21 0.405 0.681 -2.031
H22 -0.382 -0.871 -2.105
H23 -1.803 2.252 -1.263
H24 -0.972 -2.055 0.265
H25 0.685 -2.838 1.954
H26 2.152 1.125 2.572
H27 0.643 1.957 0.848